One bond to hydrogen stretched or pressed: calculated positions (Å) and forces (kJ/mol/Å, ±0.9); atoms in the order of the SMILES, hydrogens last

molecule	bond	relaxed length (Å)	length (Å)	force on H, away from its neighbour (kJ/mol/Å)	energy above the relaxed shape (kJ/mol)
CP(C)/N=C/C=C\C1CCC1	C8–H21	1.088	1.415	-428.5	95.2
[SiH3][C@@H]1C=CC2=CC=C[C@@H]21	C9–H19	1.098	0.967	591.8	34.3
[N-]=[N+]=NC[C@@H](O)CCc1ccccc1	C4–H15	1.092	1.200	-246.5	14.9
CC/C=C(/C)C(C)=O	C1–H10	1.091	1.417	-427.6	94.9
C=C/C=C(\O)CS(C)(=O)=O	C2–H13	1.082	1.407	-460.5	100.7
CS[C@@H]1C[C@H]1/C=C/c1ccc(F)cc1	C5–H21	1.082	0.952	636.0	36.4

# CP(C)/N=C/C=C\C1CCC1

atom	x (Å)	y (Å)	z (Å)	Fx (kJ/mol/Å)	Fy (kJ/mol/Å)	Fz (kJ/mol/Å)
C1	0.121	-2.978	-3.081	1.4	-0.8	-1.7
P2	-0.506	-1.262	-2.951	0.2	1.0	0.4
C3	-2.125	-1.507	-3.766	-0.6	-1.8	-1.1
N4	-1.066	-1.357	-1.302	-3.7	-4.4	0.5
C5	-0.539	-0.531	-0.477	1.3	-0.8	-6.1
C6	-0.922	-0.540	0.928	-1.4	0.2	0.5
C7	-0.406	0.259	1.876	10.2	0.4	-36.7
C8	0.647	1.294	1.729	114.1	34.3	-315.5
C9	0.368	2.708	2.306	13.1	2.0	-29.0
C10	1.841	2.766	2.764	-1.5	2.0	2.4
C11	1.867	1.226	2.687	10.1	3.9	-29.2
H12	0.313	-3.209	-4.129	-0.6	0.8	1.2
H13	-0.603	-3.685	-2.676	-0.6	-0.4	0.2
H14	1.058	-3.068	-2.534	-0.4	0.1	0.1
H15	-1.966	-1.692	-4.829	0.0	0.1	1.9
H16	-2.728	-0.606	-3.663	0.2	0.5	0.0
H17	-2.657	-2.348	-3.321	0.6	1.1	-0.9
H18	0.208	0.200	-0.801	-4.7	-4.7	-0.2
H19	-1.686	-1.262	1.188	0.7	0.5	0.4
H20	-0.788	0.144	2.887	4.6	5.0	1.6
H21	1.103	1.410	0.394	-131.9	-28.7	406.8
H22	0.003	3.468	1.619	-0.3	-0.4	3.3
H23	-0.307	2.641	3.160	-2.1	-5.4	0.0
H24	2.475	3.211	1.998	-0.8	-1.4	-0.9
H25	2.059	3.233	3.721	-1.1	-1.6	-0.3
H26	2.765	0.732	2.324	-0.9	0.9	2.6
H27	1.574	0.781	3.639	-5.5	-2.5	-0.5

# [SiH3][C@@H]1C=CC2=CC=C[C@@H]21

atom	x (Å)	y (Å)	z (Å)	Fx (kJ/mol/Å)	Fy (kJ/mol/Å)	Fz (kJ/mol/Å)
Si1	2.069	0.605	0.301	1.8	-2.6	0.1
C2	0.894	-0.830	0.620	7.1	7.2	-3.9
C3	0.816	-1.720	-0.601	4.5	-4.1	0.8
C4	-0.274	-1.461	-1.354	-3.1	-0.8	-3.7
C5	-1.051	-0.431	-0.694	5.3	9.8	-4.1
C6	-1.805	0.647	-1.008	0.3	-1.0	1.8
C7	-1.820	1.535	0.157	-0.9	2.4	2.4
C8	-1.053	1.028	1.151	4.0	9.5	-10.2
C9	-0.574	-0.328	0.729	275.3	378.0	-310.8
H10	3.419	0.089	-0.010	-0.7	0.7	-0.3
H11	2.152	1.467	1.498	0.1	0.1	0.6
H12	1.569	1.388	-0.844	-0.5	0.7	-0.4
H13	1.227	-1.370	1.508	-1.5	-1.4	1.2
H14	1.587	-2.436	-0.849	-2.2	2.3	0.5
H15	-0.493	-1.904	-2.313	0.5	0.2	0.4
H16	-2.249	0.875	-1.964	-1.5	0.3	-1.6
H17	-2.366	2.466	0.204	0.1	-1.5	-0.6
H18	-0.931	1.451	2.137	-0.7	0.5	0.3
H19	-1.054	-0.978	1.260	-287.9	-400.3	327.4

# [N-]=[N+]=NC[C@@H](O)CCc1ccccc1

atom	x (Å)	y (Å)	z (Å)	Fx (kJ/mol/Å)	Fy (kJ/mol/Å)	Fz (kJ/mol/Å)
N1	4.190	-0.053	-4.111	-5.3	-0.3	5.3
N2	3.508	0.008	-3.206	6.6	0.8	-6.3
N3	2.860	0.026	-2.158	-12.6	0.5	-2.9
C4	1.491	0.563	-2.301	-114.1	-142.5	-118.9
C5	0.916	0.687	-0.905	-7.6	-11.8	-3.9
O6	1.719	1.552	-0.119	2.8	1.2	-3.2
C7	-0.484	1.262	-0.941	-0.9	5.2	0.5
C8	-1.099	1.423	0.453	-0.3	0.2	-2.5
C9	-1.231	0.112	1.178	-1.7	-1.4	0.3
C10	-0.289	-0.278	2.128	-1.4	-3.5	0.5
C11	-0.391	-1.510	2.767	0.6	2.5	-1.0
C12	-1.440	-2.370	2.463	-1.5	-1.9	0.5
C13	-2.387	-1.990	1.517	-0.5	-1.1	0.1
C14	-2.281	-0.759	0.881	3.2	0.8	2.1
H15	0.821	-0.180	-2.964	135.6	154.6	136.0
H16	1.521	1.547	-2.775	-4.3	-5.6	-7.2
H17	0.893	-0.311	-0.452	0.3	1.4	0.1
H18	2.621	1.219	-0.165	-0.9	0.4	0.2
H19	-1.114	0.607	-1.547	0.1	-1.0	-0.7
H20	-0.448	2.238	-1.434	-0.1	-2.7	1.5
H21	-2.082	1.884	0.347	0.6	-0.2	-0.2
H22	-0.478	2.104	1.032	0.7	1.1	1.2
H23	0.531	0.389	2.359	1.3	1.0	0.4
H24	0.347	-1.797	3.503	0.2	-0.1	0.0
H25	-1.522	-3.326	2.960	0.4	1.2	-0.5
H26	-3.210	-2.651	1.279	0.7	0.5	0.2
H27	-3.025	-0.466	0.151	-1.7	0.7	-1.8

# CC/C=C(/C)C(C)=O

atom	x (Å)	y (Å)	z (Å)	Fx (kJ/mol/Å)	Fy (kJ/mol/Å)	Fz (kJ/mol/Å)
C1	1.550	-1.974	1.356	52.3	118.4	309.8
C2	0.089	-1.744	0.973	4.7	11.5	35.8
C3	-0.278	-0.296	1.076	-1.4	2.3	-4.8
C4	-0.319	0.624	0.098	1.0	0.2	0.2
C5	-0.726	2.045	0.384	-0.8	-2.6	0.3
C6	0.007	0.273	-1.316	-2.1	2.0	1.9
C7	-0.675	1.074	-2.399	0.8	-1.6	-2.0
O8	0.788	-0.615	-1.599	1.7	-2.0	-1.0
H9	2.201	-1.466	0.647	8.1	15.5	25.3
H10	1.823	-1.477	2.655	-79.5	-150.2	-392.4
H11	1.789	-3.037	1.344	4.7	7.9	29.4
H12	-0.556	-2.309	1.649	1.8	0.9	-2.6
H13	-0.075	-2.112	-0.037	7.7	-2.3	-3.2
H14	-0.534	0.050	2.073	1.0	-2.0	2.2
H15	0.035	2.751	0.048	0.6	0.6	0.4
H16	-0.872	2.187	1.452	0.3	0.3	0.5
H17	-1.655	2.309	-0.122	-0.7	0.3	-1.0
H18	-0.366	2.118	-2.350	0.4	0.7	0.6
H19	-0.409	0.662	-3.367	-0.6	0.0	0.6
H20	-1.757	1.052	-2.266	-0.1	0.1	0.2

# C=C/C=C(\O)CS(C)(=O)=O

atom	x (Å)	y (Å)	z (Å)	Fx (kJ/mol/Å)	Fy (kJ/mol/Å)	Fz (kJ/mol/Å)
C1	0.059	-3.722	0.052	-33.4	-2.6	20.9
C2	-0.312	-2.530	0.534	-329.0	23.5	205.3
C3	0.450	-1.316	0.322	-29.7	7.5	20.6
C4	0.104	-0.118	0.823	-5.7	2.5	5.5
O5	-0.996	0.023	1.606	5.6	2.7	-2.3
C6	0.934	1.107	0.598	-0.7	-1.7	0.9
S7	0.017	2.438	-0.154	-2.7	1.4	-0.5
C8	-0.512	1.785	-1.703	-0.6	0.3	1.8
O9	0.904	3.533	-0.390	0.8	0.5	0.3
O10	-1.155	2.633	0.668	1.7	-0.3	-1.3
H11	0.970	-3.834	-0.523	1.7	5.8	0.0
H12	-0.534	-4.608	0.224	3.1	1.0	-1.9
H13	-1.496	-2.411	1.285	387.8	-36.5	-245.6
H14	1.363	-1.378	-0.254	-0.5	-5.6	-1.1
H15	-1.278	0.949	1.584	0.3	2.7	0.2
H16	1.272	1.548	1.539	-0.6	-0.6	-0.6
H17	1.796	0.899	-0.032	1.4	0.1	-0.7
H18	0.361	1.579	-2.316	0.3	-0.1	-0.7
H19	-1.120	2.564	-2.156	0.1	-0.1	-0.4
H20	-1.100	0.888	-1.531	0.0	-0.4	-0.3

# CS[C@@H]1C[C@H]1/C=C/c1ccc(F)cc1

atom	x (Å)	y (Å)	z (Å)	Fx (kJ/mol/Å)	Fy (kJ/mol/Å)	Fz (kJ/mol/Å)
C1	-2.381	3.589	-1.759	0.4	-1.4	-0.2
S2	-1.128	4.319	-0.691	1.9	-1.1	-0.2
C3	-0.495	2.845	0.055	-0.8	-2.9	8.7
C4	0.971	2.799	0.379	-2.6	-1.1	3.6
C5	0.438	1.936	-0.726	-116.2	-197.5	571.2
C6	0.295	0.473	-0.584	-1.6	-2.4	7.9
C7	0.857	-0.271	0.377	-0.1	-1.4	1.1
C8	0.682	-1.717	0.557	-0.1	-0.5	0.6
C9	-0.356	-2.437	-0.045	-1.0	2.5	-1.6
C10	-0.479	-3.806	0.136	-3.4	-1.6	-0.8
C11	0.443	-4.457	0.936	1.6	-1.3	0.4
F12	0.322	-5.783	1.118	0.0	1.0	-0.2
C13	1.475	-3.786	1.562	0.3	-1.0	1.9
C14	1.582	-2.414	1.369	0.7	1.0	-0.4
H15	-1.923	2.900	-2.466	-0.7	0.5	0.0
H16	-3.135	3.070	-1.172	-0.3	0.0	0.3
H17	-2.853	4.402	-2.304	-0.8	0.7	-1.2
H18	-1.155	2.348	0.756	0.7	1.5	0.1
H19	1.252	2.336	1.312	-0.9	1.0	-0.3
H20	1.565	3.654	0.091	-0.2	-1.6	-0.4
H21	0.620	2.246	-1.608	121.6	207.0	-588.9
H22	-0.331	-0.006	-1.329	-0.4	-1.0	-1.3
H23	1.524	0.208	1.085	-0.5	0.0	-0.4
H24	-1.089	-1.921	-0.649	1.3	-1.2	1.1
H25	-1.282	-4.367	-0.319	1.0	0.2	-0.1
H26	2.170	-4.328	2.186	-0.5	0.5	-0.9
H27	2.385	-1.873	1.852	0.2	0.0	0.0